Calculated positions (Å) and forces (eV/Å, ±0.009), distorted molecules. Atoms in the order of the SMILES, hydrogens last

# O=[N+]([O-])c1ccc(BCCF)cc1

Energy above the relaxed shape: 1.403 eV

atom,x (Å),y (Å),z (Å),Fx (eV/Å),Fy (eV/Å),Fz (eV/Å)
O1,-4.634,-1.107,0.883,0.426,0.144,-0.916
N2,-3.736,-0.930,1.693,-0.528,-0.217,-1.246
O3,-3.952,-1.012,2.876,1.035,0.208,1.162
C4,-2.315,-0.619,1.142,-2.754,-0.183,9.412
C5,-2.161,-0.476,-0.110,-1.937,-0.756,-7.155
C6,-0.918,-0.262,-0.548,4.418,1.786,-0.756
C7,0.183,0.033,0.348,-2.692,-0.997,0.566
B8,1.540,0.419,-0.107,1.663,-0.571,-1.471
C9,1.973,0.500,-1.611,-0.116,0.330,-1.965
C10,3.448,0.851,-1.918,-2.308,-0.017,1.099
F11,3.721,0.912,-3.237,0.001,0.143,-1.094
C12,-0.061,-0.078,1.737,-3.969,-0.270,-1.174
C13,-1.408,-0.356,2.193,2.360,-0.407,-1.653
H14,-2.971,-0.642,-0.887,0.852,0.192,1.491
H15,-0.666,-0.174,-1.613,-0.424,-0.129,0.426
H16,2.375,0.485,0.693,0.608,0.415,0.803
H17,1.385,1.333,-2.092,0.124,-0.847,0.220
H18,1.727,-0.459,-2.190,0.061,1.223,0.806
H19,3.673,1.768,-1.439,0.336,1.150,0.163
H20,4.038,0.127,-1.480,1.508,-1.638,0.739
H21,0.642,0.120,2.461,1.726,0.395,1.226
H22,-1.600,-0.468,3.263,-0.389,0.044,-0.682

# N=C(CCO)OCOc1ccccc1

Energy above the relaxed shape: 1.873 eV

atom,x (Å),y (Å),z (Å),Fx (eV/Å),Fy (eV/Å),Fz (eV/Å)
N1,-1.330,1.562,1.437,2.437,-2.820,0.540
C2,-0.092,1.692,0.966,-4.997,-1.727,2.343
C3,0.244,2.937,0.442,1.437,3.330,-3.548
C4,-0.971,3.889,0.223,3.263,2.188,1.727
O5,-1.457,4.332,1.500,-0.871,-1.930,-0.671
O6,0.884,0.804,0.899,0.584,-1.623,0.827
C7,0.711,-0.425,1.624,0.549,-0.101,0.349
O8,-0.253,-1.271,1.071,-0.048,0.393,0.197
C9,0.041,-1.897,-0.092,1.826,-1.466,-2.482
C10,1.209,-1.574,-0.964,-4.462,-3.542,1.972
C11,1.433,-2.499,-2.008,2.513,3.761,-0.904
C12,0.604,-3.490,-2.433,-0.220,1.739,3.262
C13,-0.445,-3.716,-1.574,-3.292,-4.114,-2.039
C14,-0.775,-3.050,-0.449,0.467,3.272,2.438
H15,-1.461,0.560,1.859,0.116,2.265,-1.144
H16,0.988,3.443,1.080,-0.199,-0.155,-0.260
H17,0.761,2.719,-0.575,-0.636,0.609,1.451
H18,-1.678,3.465,-0.394,-1.763,-1.073,-1.078
H19,-0.607,4.824,-0.250,-0.073,-0.670,0.030
H20,-1.861,3.467,1.777,0.331,1.142,0.387
H21,0.384,-0.281,2.680,0.204,0.350,-0.877
H22,1.727,-0.869,1.611,-0.664,0.081,-0.121
H23,1.793,-0.758,-0.717,1.261,1.278,0.029
H24,2.289,-2.098,-2.605,-0.609,-1.109,0.094
H25,0.738,-4.008,-3.285,0.502,-1.655,-2.475
H26,-1.169,-4.590,-1.903,1.411,1.772,0.838
H27,-1.661,-3.227,0.210,0.931,-0.192,-0.884